Reaction thermochemistry, computed (isolated molecules, 298.15 K, ±0.5 kcal/mol)

reaction	type	ΔH (kcal/mol)	Gibbs energy of reaction (kcal/mol)
Clc1ncsc1Cl + hydrogen chloride, Cl = Clc1cncs1 + chlorine, ClCl	reverse of the chlorination of the aromatic ring	26.9	26.5